Geometry and vibrations (computed, isolated molecules, Å, at the energy minimum)

**CN(C)CC=C=Cc1ccco1, C10H13NO**

25
CN(C)CC=C=Cc1ccco1 C10H13NO
C -0.809 2.671 2.943
N -1.358 1.712 2.002
C -1.982 2.409 0.891
C -0.313 0.816 1.532
C -0.887 -0.351 0.779
C -0.542 -0.676 -0.438
C -0.192 -0.992 -1.666
C 0.901 -1.874 -2.014
C 1.361 -2.306 -3.222
C 2.466 -3.170 -2.945
C 2.592 -3.193 -1.596
O 1.647 -2.410 -1.010
H -0.038 3.311 2.487
H -1.606 3.311 3.317
H -0.365 2.146 3.787
H -2.402 1.691 0.190
H -2.785 3.042 1.264
H -1.262 3.042 0.347
H 0.423 1.339 0.900
H 0.217 0.438 2.409
H -1.626 -0.947 1.304
H -0.747 -0.580 -2.501
H 0.958 -2.039 -4.182
H 3.081 -3.698 -3.652
H 3.268 -3.692 -0.927

Vibrational wavenumbers, cm⁻¹: 32, 47, 50, 89, 106, 188, 250, 261, 281, 317, 336, 388, 404, 462, 505, 560, 606, 664, 744, 754, 758, 815, 872, 876, 895, 900, 938, 966, 1031, 1045, 1068, 1073, 1104, 1122, 1135, 1180, 1186, 1211, 1228, 1275, 1294, 1308, 1322, 1382, 1424, 1436, 1442, 1470, 1490, 1493, 1505, 1507, 1518, 1548, 1632, 2017, 2935, 2939, 2945, 3060, 3077, 3085, 3125, 3134, 3143, 3164, 3258, 3269, 3292
Zero-point energy: 131.4 kcal/mol
Entropy at 298.15 K (vibrations below 60 cm^-1 counted as 60): 460.2 J/(mol K)
Rotational constants (GHz): 3.095, 0.324, 0.305

**O=[N+]([O-])/C=C/c1cccc(-c2ccc(Cl)cc2)c1, C14H10ClNO2**

28
O=[N+]([O-])/C=C/c1cccc(-c2ccc(Cl)cc2)c1 C14H10ClNO2
O -2.221 -3.166 3.947
N -2.643 -3.718 2.942
O -3.363 -4.710 2.934
C -2.287 -3.190 1.637
C -1.509 -2.112 1.542
C -1.074 -1.479 0.300
C -1.434 -1.956 -0.966
C -0.973 -1.315 -2.104
C -0.156 -0.193 -2.000
C 0.213 0.304 -0.750
C 1.078 1.497 -0.631
C 0.855 2.445 0.369
C 1.660 3.571 0.482
C 2.703 3.751 -0.416
Cl 3.708 5.153 -0.285
C 2.949 2.824 -1.420
C 2.135 1.703 -1.521
C -0.254 -0.353 0.390
H -2.721 -3.767 0.839
H -1.171 -1.671 2.471
H -2.069 -2.825 -1.064
H -1.257 -1.682 -3.080
H 0.177 0.313 -2.896
H 0.028 2.319 1.054
H 1.478 4.308 1.250
H 3.770 2.976 -2.104
H 2.340 0.970 -2.288
H 0.041 0.003 1.369

Vibrational wavenumbers, cm⁻¹: 18, 41, 46, 70, 95, 114, 118, 172, 215, 257, 271, 288, 321, 346, 417, 426, 460, 485, 517, 550, 590, 614, 643, 675, 698, 725, 735, 746, 788, 807, 843, 848, 860, 907, 920, 929, 969, 984, 991, 997, 1002, 1015, 1033, 1065, 1118, 1123, 1125, 1193, 1201, 1211, 1268, 1288, 1310, 1317, 1330, 1339, 1353, 1384, 1421, 1461, 1520, 1541, 1583, 1611, 1632, 1644, 1652, 1696, 3176, 3185, 3186, 3189, 3189, 3195, 3208, 3213, 3215, 3260
Zero-point energy: 130.0 kcal/mol
Entropy at 298.15 K (vibrations below 60 cm^-1 counted as 60): 526.5 J/(mol K)
Rotational constants (GHz): 0.978, 0.123, 0.111

**O=[N+]([O-])/C=C\c1cccc(-c2ccc(Cl)cc2)c1, C14H10ClNO2**

28
O=[N+]([O-])/C=C\c1cccc(-c2ccc(Cl)cc2)c1 C14H10ClNO2
O 1.243 2.428 1.651
N 0.302 3.096 2.051
O 0.086 4.262 1.746
C -0.646 2.511 2.988
C -1.025 1.231 3.017
C -0.679 0.096 2.154
C -0.673 -1.179 2.723
C -0.348 -2.288 1.952
C -0.049 -2.136 0.605
C -0.084 -0.871 0.009
C 0.230 -0.694 -1.424
C -0.202 -1.619 -2.376
C 0.090 -1.450 -3.723
C 0.825 -0.342 -4.122
Cl 1.190 -0.122 -5.800
C 1.271 0.592 -3.197
C 0.970 0.412 -1.853
C -0.408 0.233 0.793
H -1.044 3.261 3.652
H -1.715 1.003 3.821
H -0.908 -1.298 3.773
H -0.321 -3.269 2.404
H 0.229 -2.997 0.013
H -0.794 -2.470 -2.067
H -0.256 -2.160 -4.460
H 1.850 1.442 -3.525
H 1.336 1.126 -1.128
H -0.471 1.204 0.324

Vibrational wavenumbers, cm⁻¹: 17, 32, 49, 53, 68, 123, 154, 189, 219, 264, 277, 321, 337, 410, 417, 426, 460, 485, 510, 556, 560, 628, 641, 672, 689, 714, 734, 751, 794, 806, 830, 844, 852, 883, 924, 931, 968, 971, 980, 989, 996, 1017, 1033, 1069, 1116, 1121, 1125, 1188, 1193, 1202, 1246, 1288, 1308, 1321, 1335, 1353, 1384, 1415, 1423, 1472, 1514, 1538, 1586, 1610, 1628, 1645, 1656, 1691, 3159, 3179, 3182, 3185, 3189, 3203, 3206, 3212, 3214, 3251
Zero-point energy: 130.1 kcal/mol
Entropy at 298.15 K (vibrations below 60 cm^-1 counted as 60): 523.6 J/(mol K)
Rotational constants (GHz): 0.635, 0.192, 0.152